Conformers, calculated (isolated molecules, atoms numbered as in the SMILES, hydrogens last, ±0.4 kJ/mol):

**[SiH3]COC(=S)COc1ccccc1**

conformer	shape	energy above the lowest (kJ/mol)
1	Si1-C2-O3-C4 -90°; C2-O3-C4-S5 -6°; O3-C4-C6-O7 -24°; C4-C6-O7-C8 -65°; C6-O7-C8-C9 -8°	0.00
2	Si1-C2-O3-C4 -89°; C2-O3-C4-S5 -5°; O3-C4-C6-O7 -21°; C4-C6-O7-C8 -68°; C6-O7-C8-C9 -3°	0.10
3	Si1-C2-O3-C4 -177°; C2-O3-C4-S5 -4°; O3-C4-C6-O7 -23°; C4-C6-O7-C8 -68°; C6-O7-C8-C9 -4°	1.36
4	Si1-C2-O3-C4 179°; C2-O3-C4-S5 -2°; O3-C4-C6-O7 168°; C4-C6-O7-C8 -77°; C6-O7-C8-C9 -178°	6.00

**CC(=O)CC[C@H](CO)c1ccc(F)cc1**

conformer	shape	energy above the lowest (kJ/mol)
1	C1-C2-C4-C5 -171°; C2-C4-C5-C6 86°; C4-C5-C6-C7 -64°; C5-C6-C7-O8 -59°; C6-C7-O8-H26 79°; hydrogen bond O8-H···O3 1.92 Å	0.00
2	C1-C2-C4-C5 -167°; C2-C4-C5-C6 66°; C4-C5-C6-C7 -179°; C5-C6-C7-O8 -64°; C6-C7-O8-H26 -70°	3.02
3	C1-C2-C4-C5 -162°; C2-C4-C5-C6 82°; C4-C5-C6-C7 -58°; C5-C6-C7-O8 72°; C6-C7-O8-H26 -173°	5.77
4	C1-C2-C4-C5 138°; C2-C4-C5-C6 -89°; C4-C5-C6-C7 178°; C5-C6-C7-O8 59°; C6-C7-O8-H26 179°	6.82
5	C1-C2-C4-C5 174°; C2-C4-C5-C6 -178°; C4-C5-C6-C7 -70°; C5-C6-C7-O8 175°; C6-C7-O8-H26 58°	9.51

**CO[C@](O)([SiH3])CC1CCC1**

conformer	shape	energy above the lowest (kJ/mol)
1	C1-O2-C3-O4 65°; O2-C3-O4-H14 68°; O2-C3-C6-C7 66°; C3-C6-C7-C8 -176°	0.00
2	C1-O2-C3-O4 -67°; O2-C3-O4-H14 -56°; O2-C3-C6-C7 167°; C3-C6-C7-C8 67°	3.74
3	C1-O2-C3-O4 62°; O2-C3-O4-H14 65°; O2-C3-C6-C7 -178°; C3-C6-C7-C8 70°	4.76
4	C1-O2-C3-O4 65°; O2-C3-O4-H14 68°; O2-C3-C6-C7 63°; C3-C6-C7-C8 89°	6.18
5	C1-O2-C3-O4 -65°; O2-C3-O4-H14 -59°; O2-C3-C6-C7 168°; C3-C6-C7-C8 173°	7.87

**CC(=O)NC(F)(F)n1nncc1Cl**

conformer	shape	energy above the lowest (kJ/mol)
1	C1-C2-N4-C5 0°; C2-N4-C5-F6 -59°; N4-C5-N8-N9 0°	0.00
2	C1-C2-N4-C5 179°; C2-N4-C5-F6 -60°; N4-C5-N8-N9 0°; hydrogen bond N4-H···N9 2.08 Å	0.09
3	C1-C2-N4-C5 -163°; C2-N4-C5-F6 -66°; N4-C5-N8-N9 22°	2.14
4	C1-C2-N4-C5 -18°; C2-N4-C5-F6 177°; N4-C5-N8-N9 -5°	5.48

**CN(c1ccnc(N)c1)[C@H]1C[C@H]2CCC[C@H](CO)[C@H]2N1**

conformer	shape	energy above the lowest (kJ/mol)
1	C1-N2-C3-C4 166°; N6-C7-N8-H26 -19°; C1-N2-C10-C11 -67°; C15-C16-C17-O18 -176°; C16-C17-O18-H42 -180°	0.00
2	C1-N2-C3-C4 22°; N6-C7-N8-H26 151°; C1-N2-C10-C11 -53°; C15-C16-C17-O18 167°; C16-C17-O18-H42 176°; C11 on C12 equatorial; C17 on C16 axial; N20 on C19 axial	1.25
3	C1-N2-C3-C4 -19°; N6-C7-N8-H26 152°; C1-N2-C10-C11 -69°; C15-C16-C17-O18 -67°; C16-C17-O18-H42 177°	3.69
4	C1-N2-C3-C4 163°; N6-C7-N8-H26 19°; C1-N2-C10-C11 -66°; C15-C16-C17-O18 -58°; C16-C17-O18-H42 -71°	10.43
5	C1-N2-C3-C4 178°; N6-C7-N8-H26 152°; C1-N2-C10-C11 103°; C15-C16-C17-O18 -62°; C16-C17-O18-H42 68°	12.24

**CN(c1ccnc(N)c1)[C@H]1C[C@H]2CCC[C@H](CO)[C@@H]2N1**

conformer	shape	energy above the lowest (kJ/mol)
1	C1-N2-C3-C4 -16°; N6-C7-N8-H26 -150°; C1-N2-C10-C11 -78°; C15-C16-C17-O18 172°; C16-C17-O18-H42 -62°; C11 on C12 equatorial; C17 on C16 axial; N20 on C19 equatorial; hydrogen bond N20-H···O18 2.13 Å	0.00
2	C1-N2-C3-C4 177°; N6-C7-N8-H26 -19°; C1-N2-C10-C11 -78°; C15-C16-C17-O18 172°; C16-C17-O18-H42 -63°; C11 on C12 equatorial; C17 on C16 axial; N20 on C19 equatorial; hydrogen bond N20-H···O18 2.13 Å	1.65
3	C1-N2-C3-C4 -16°; N6-C7-N8-H26 -18°; C1-N2-C10-C11 -78°; C15-C16-C17-O18 -66°; C16-C17-O18-H42 174°; C11 on C12 equatorial; C17 on C16 axial; N20 on C19 equatorial	10.51
4	C1-N2-C3-C4 -129°; N6-C7-N8-H26 19°; C1-N2-C10-C11 173°; C15-C16-C17-O18 174°; C16-C17-O18-H42 -58°; C11 on C12 equatorial; C17 on C16 axial; N20 on C19 equatorial; hydrogen bond N20-H···O18 2.16 Å	12.90
5	C1-N2-C3-C4 -171°; N6-C7-N8-H26 -153°; C1-N2-C10-C11 -49°; C15-C16-C17-O18 -70°; C16-C17-O18-H42 -68°; hydrogen bond O18-H···N20 2.10 Å	13.13